Vibrations of C[C@H]1C[C@@H](P(C)C)[C@@H](S(=O)(=O)c2nccnc2N)C1, C12H20N3O2PS, calculated (isolated molecules, harmonic):

Harmonic vibrations (cm^-1): 31, 33, 45, 67, 86, 97, 114, 141, 173, 192, 211, 219, 225, 236, 250, 266, 282, 289, 302, 328, 343, 356, 383, 412, 416, 455, 471, 502, 558, 574, 591, 595, 605, 669, 690, 704, 712, 727, 796, 808, 826, 832, 856, 877, 902, 909, 920, 943, 947, 966, 975, 980, 1021, 1036, 1047, 1070, 1109, 1131, 1137, 1150, 1167, 1187, 1218, 1233, 1237, 1253, 1256, 1281, 1314, 1320, 1330, 1333, 1342, 1347, 1352, 1365, 1383, 1416, 1458, 1467, 1469, 1476, 1483, 1497, 1503, 1506, 1509, 1510, 1574, 1599, 1652, 2983, 3020, 3022, 3030, 3039, 3058, 3068, 3101, 3106, 3109, 3109, 3109, 3113, 3117, 3132, 3132, 3179, 3207, 3562, 3710
Zero-point energy: 8.712 eV
Entropy at 298.15 K (vibrations below 60 cm^-1 counted as 60): 599.8 J/(mol K)
Rotational constants (GHz): 0.482, 0.291, 0.234